Electron affinities of radicals, computed (gas phase, 298.15 K, ±1.9 kJ/mol)

radical          anion             electron affinity (kJ/mol)
CC(C)CC(C)C[NH]  CC(C)CC(C)C[NH-]  74